Conformers of O=S(=O)(NC1CCCCC1)[C@@]12CCCC[C@@H]1CNO2, computed (gas phase, atoms numbered as in the SMILES, hydrogens last, machine-learned potential, ±0.1 kcal/mol)

conformer  shape                                                                                                                                                                         energy above the lowest (kcal/mol)
1          O1-S2-N4-C5 -21°; S2-N4-C5-C6 -151°; O1-S2-C11-C12 170°; N4 on C5 axial; S2 on C11 equatorial; O19 on C11 axial; C17 on C16 equatorial; hydrogen bond N18-H···O1 2.22 Å       0.00
2          O1-S2-N4-C5 141°; S2-N4-C5-C6 -87°; O1-S2-C11-C12 42°; N4 on C5 axial; S2 on C11 equatorial; O19 on C11 axial; C17 on C16 equatorial; hydrogen bond N18-H···O3 2.26 Å         2.12
3          O1-S2-N4-C5 -174°; S2-N4-C5-C6 -96°; O1-S2-C11-C12 -60°; N4 on C5 equatorial; S2 on C11 equatorial; O19 on C11 axial; C17 on C16 equatorial; hydrogen bond N18-H···O3 2.21 Å  2.20
4          O1-S2-N4-C5 151°; S2-N4-C5-C6 140°; O1-S2-C11-C12 -76°                                                                                                                        3.27
5          O1-S2-N4-C5 113°; S2-N4-C5-C6 -70°; O1-S2-C11-C12 -177°                                                                                                                       4.96